Reaction energies (computed, isolated molecules, 298.15 K, ±3 kJ/mol)

reaction	type	reaction enthalpy (kJ/mol)
CC(C)(CO)C(F)Cl + Cl (hydrogen chloride) -> CC(C)(CO)CF + ClCl (chlorine)	reverse of the chlorination of a saturated carbon	131
CC(C)(C=O)CF + [H][H] (hydrogen) -> CC(C)(CO)CF	reverse of the loss of hydrogen from the alcohol	-76
CC(C)CF + CCO (ethanol) -> CC(C)(CO)CF + C (methane)	reverse of the exchange of groups with methane	-23
CC(CO)(CF)CCl + Cl (hydrogen chloride) -> CC(C)(CO)CF + ClCl (chlorine)	reverse of the chlorination of a saturated carbon	119
CC (ethane) + CC(CO)CF -> CC(C)(CO)CF + C (methane)	reverse of the exchange of groups with methane	-22
CC(CO)(CO)CCl + Cl (hydrogen chloride) -> CC(C)(CO)CO + ClCl (chlorine)	reverse of the chlorination of a saturated carbon	123
CC(C)CO + CCO (ethanol) -> CC(C)(CO)CO + C (methane)	reverse of the exchange of groups with methane	-28
CC(C)(CO)C(O)Cl + Cl (hydrogen chloride) -> CC(C)(CO)CO + ClCl (chlorine)	reverse of the chlorination of a saturated carbon	138
CC(C)(C=O)CO + [H][H] (hydrogen) -> CC(C)(CO)CO	reverse of the loss of hydrogen from the alcohol	-70
CC(C)(CO)Cc1cccc([N+](=O)[O-])c1 + O (water) -> CC(C)(CO)Cc1ccccc1 + O[N+](=O)[O-] (nitric acid)	reverse of the nitration of the aromatic ring with nitric acid	132
CC(C)(CO)C(Cl)c1ccccc1 + Cl (hydrogen chloride) -> CC(C)(CO)Cc1ccccc1 + ClCl (chlorine)	reverse of the chlorination of a saturated carbon	121
CC (ethane) + CC(CO)Cc1ccccc1 -> CC(C)(CO)Cc1ccccc1 + C (methane)	reverse of the exchange of groups with methane	-23
CC(C)(CO)Cc1ccc(Cl)cc1 + Cl (hydrogen chloride) -> CC(C)(CO)Cc1ccccc1 + ClCl (chlorine)	reverse of the chlorination of the aromatic ring	124
CC(C)(C=O)Cc1ccccc1 + [H][H] (hydrogen) -> CC(C)(CO)Cc1ccccc1	reverse of the loss of hydrogen from the alcohol	-74
CC(C)(C)CO + Cc1ccccc1 (toluene) -> CC(C)(CO)Cc1ccccc1 + C (methane)	reverse of the exchange of groups with methane	-15
CC(C)(CO)Cc1cccc(Cl)c1 + Cl (hydrogen chloride) -> CC(C)(CO)Cc1ccccc1 + ClCl (chlorine)	reverse of the chlorination of the aromatic ring	125
CC(C)(Cc1ccccc1)C(O)Cl + Cl (hydrogen chloride) -> CC(C)(CO)Cc1ccccc1 + ClCl (chlorine)	reverse of the chlorination of a saturated carbon	142
CC(CCl)(CS(C)(=O)=O)C(=O)O + Cl (hydrogen chloride) -> CC(C)(CS(C)(=O)=O)C(=O)O + ClCl (chlorine)	reverse of the chlorination of a saturated carbon	115
CNC(=O)C(C)(C)CS(C)(=O)=O + O (water) -> CC(C)(CS(C)(=O)=O)C(=O)O + CN (methylamine)	reverse of the condensation of the acid with methylamine	37
CC(C)CS(C)(=O)=O + O=C=O (carbon dioxide) -> CC(C)(CS(C)(=O)=O)C(=O)O	reverse of the loss of carbon dioxide	26
COC(=O)C(C)(C)CS(C)(=O)=O + O (water) -> CC(C)(CS(C)(=O)=O)C(=O)O + CO (methanol)	reverse of the esterification with methanol	23
CC(C)(C(=O)O)C(Cl)S(C)(=O)=O + Cl (hydrogen chloride) -> CC(C)(CS(C)(=O)=O)C(=O)O + ClCl (chlorine)	reverse of the chlorination of a saturated carbon	102
CC (ethane) + CC(CS(C)(=O)=O)C(=O)O -> CC(C)(CS(C)(=O)=O)C(=O)O + C (methane)	reverse of the exchange of groups with methane	-15
CC(C)(CS(C)(=O)=O)C(=O)O + N (ammonia) -> CC(C)(CS(C)(=O)=O)C(N)=O + O (water)	reverse of the hydrolysis of the C(=O)-N bond	-10
CC(C)(CS(=O)(=O)CCl)C(N)=O + Cl (hydrogen chloride) -> CC(C)(CS(C)(=O)=O)C(N)=O + ClCl (chlorine)	reverse of the chlorination of a saturated carbon	99
CC(CCl)(CS(C)(=O)=O)C(N)=O + Cl (hydrogen chloride) -> CC(C)(CS(C)(=O)=O)C(N)=O + ClCl (chlorine)	reverse of the chlorination of a saturated carbon	112
CC(C)CS(C)(=O)=O + CC(N)=O (acetamide) -> CC(C)(CS(C)(=O)=O)C(N)=O + C (methane)	reverse of the exchange of groups with methane	-21
CC(C)C(N)=O + CCS(C)(=O)=O -> CC(C)(CS(C)(=O)=O)C(N)=O + C (methane)	reverse of the exchange of groups with methane	-20
CC(C)(CS(C)(=O)=O)C1CC1Cl + Cl (hydrogen chloride) -> CC(C)(CS(C)(=O)=O)C1CC1 + ClCl (chlorine)	reverse of the chlorination of a saturated carbon	122
CC(C)(C)C1CC1 (tert-butylcyclopropane) + CS(C)(=O)=O (dimethyl sulfone) -> CC(C)(CS(C)(=O)=O)C1CC1 + C (methane)	reverse of the exchange of groups with methane	-6
CCCC(C)(C)CS(C)(=O)=O -> CC(C)(CS(C)(=O)=O)C1CC1 + [H][H] (hydrogen)	reverse of the opening of the three-membered ring with hydrogen	153
CC(C)C(C)(C)CS(C)(=O)=O -> CC(C)(CS(C)(=O)=O)C1CC1 + [H][H] (hydrogen)	reverse of the opening of the three-membered ring with hydrogen	149
CC(C)(CS(C)(=O)=O)C1(Cl)CC1 + Cl (hydrogen chloride) -> CC(C)(CS(C)(=O)=O)C1CC1 + ClCl (chlorine)	reverse of the chlorination of a saturated carbon	127
CC(C)CS(C)(=O)=O + CC1CC1 (methylcyclopropane) -> CC(C)(CS(C)(=O)=O)C1CC1 + C (methane)	reverse of the exchange of groups with methane	-13